**Bond strengths, computed (isolated molecules, 298.15 K, some bonds left out, from a machine-learned potential, ±0.02 eV)**

**COC(=O)CC(=O)OO**

bond: radicals formed; bond dissociation enthalpy (eV)
O-O: COC(=O)CC([O])=O + [OH]; 2.005
C-O: COC(=O)C[C]=O + [O]O; 3.541
C-C: CO[C]=O + [CH2]C(=O)OO; 3.753
C-O: [CH3] + [O]C(=O)CC(=O)OO; 3.905
O-H: COC(=O)CC(=O)O[O] + [H]; 4.164
C-H: COC(=O)[CH]C(=O)OO + [H]; 4.197
C-H: [CH2]OC(=O)CC(=O)OO + [H]; 4.344
C-O: C[O] + O=[C]CC(=O)OO; 4.376

**COCC(=O)OO**

O-O: COCC([O])=O + [OH]; 1.987
C-O: C[O] + [CH2]C(=O)OO; 3.394
C-O: COC[C]=O + [O]O; 3.485
C-O: [CH3] + [O]CC(=O)OO; 3.709
C-H: CO[CH]C(=O)OO + [H]; 3.775
O-H: COCC(=O)O[O] + [H]; 4.171
C-H: [CH2]OCC(=O)OO + [H]; 4.239

**CP(C)CC(=O)OO**

O-O: CP(C)CC([O])=O + [OH]; 1.986
C-P: C[P]C + [CH2]C(=O)OO; 3.098
C-P: [CH3] + C[P]CC(=O)OO; 3.281
C-O: CP(C)C[C]=O + [O]O; 3.596
C-H: CP(C)[CH]C(=O)OO + [H]; 3.938
O-H: CP(C)CC(=O)O[O] + [H]; 4.202
C-H: [CH2]P(C)CC(=O)OO + [H]; 4.249

**CS(=O)CC(=O)OO**

O-O: CS(=O)CC([O])=O + [OH]; 2.066
C-S: C[S]=O + [CH2]C(=O)OO; 2.092
C-S: [CH3] + O=[S]CC(=O)OO; 2.468
C-O: CS(=O)C[C]=O + [O]O; 3.577
C-H: CS(=O)[CH]C(=O)OO + [H]; 4.164
O-H: CS(=O)CC(=O)O[O] + [H]; 4.287
C-H: [CH2]S(=O)CC(=O)OO + [H]; 4.458

**CSCC(=O)OO**

O-O: CSCC([O])=O + [OH]; 1.854
C-S: C[S] + [CH2]C(=O)OO; 2.948
C-S: [CH3] + O=C(C[S])OO; 3.286
C-O: CSC[C]=O + [O]O; 3.533
C-H: CS[CH]C(=O)OO + [H]; 3.704
C-H: [CH2]SCC(=O)OO + [H]; 4.128
O-H: CSCC(=O)O[O] + [H]; 4.202

**N#CCC(=O)OO**

O-O: N#CCC([O])=O + [OH]; 1.985
C-O: N#CC[C]=O + [O]O; 3.507
C-H: N#C[CH]C(=O)OO + [H]; 3.943
O-H: N#CCC(=O)O[O] + [H]; 4.192
C-C: [C]#N + [CH2]C(=O)OO; 4.792

**N#CCCC(=O)OO**

O-O: N#CCCC([O])=O + [OH]; 2.017
C-C: [CH2]C#N + [CH2]C(=O)OO; 3.378
C-O: N#CCC[C]=O + [O]O; 3.554
C-H: N#C[CH]CC(=O)OO + [H]; 4.067
C-H: N#CC[CH]C(=O)OO + [H]; 4.164
O-H: N#CCCC(=O)O[O] + [H]; 4.219
C-C: [C]#N + [CH2]CC(=O)OO; 5.173